# Computed enthalpies of homolysis (gas phase, 298.15 K, machine-learned potential, ±1.9 kJ/mol)

## C1COC(C2CC2)CN1

bond: radicals formed; enthalpy of homolysis (kJ/mol)
C-H: [CH]1NCCOC1C1CC1 + [H]; 388.8
C-H: [CH]1COC(C2CC2)CN1 + [H]; 388.8
C-H: C1CO[C](C2CC2)CN1 + [H]; 395.2
N-H: C1COC(C2CC2)C[N]1 + [H]; 395.4
C-H: [CH]1CNCC(C2CC2)O1 + [H]; 406.1
C-C: [CH]1CNCCO1 + [CH]1CC1; 411.2
C-H: C1COC([C]2CC2)CN1 + [H]; 450.7
C-H: [CH]1CC1C1CNCCO1 + [H]; 456.1

## C1COCCN1

C-H: [CH]1COCCN1 + [H]; 385.8
N-H: C1COCC[N]1 + [H]; 392.9
C-H: [CH]1CNCCO1 + [H]; 403.6